Heats of reaction (calculated, isolated molecules, 298.15 K, ±0.7 kcal/mol):

| reaction | type | reaction enthalpy (kcal/mol) | ΔG (kcal/mol) |
| --- | --- | --- | --- |
| CC(N)C(=O)OC(Cl)C(F)(F)F + Cl → CC(N)C(=O)OCC(F)(F)F + ClCl | reverse of the chlorination of a saturated carbon | 25.9 | 25.2 |
| CC(N)(Cl)C(=O)OCC(F)(F)F + Cl → CC(N)C(=O)OCC(F)(F)F + ClCl | reverse of the chlorination of a saturated carbon | 32.4 | 31.1 |
| CC(N)C(=O)O + OCC(F)(F)F → CC(N)C(=O)OCC(F)(F)F + O | reverse of the hydrolysis of the C(=O)-O bond | -1.9 | -0.3 |
| CC(F)(F)F + COC(=O)C(C)N → CC(N)C(=O)OCC(F)(F)F + C | reverse of the exchange of groups with methane | 1.2 | 2.9 |
| CCOC(=O)C(C)N + FC(F)F → CC(N)C(=O)OCC(F)(F)F + C | reverse of the exchange of groups with methane | -4.2 | -2.4 |
| COC(=O)CC(=O)C(C)(O)C#N → COC(=O)CC(=O)C(C)=O + C#N | reverse of the addition of hydrogen cyanide to the carbonyl group | 11.7 | -0.7 |
| COC(=O)CC(=O)C(C)O → COC(=O)CC(=O)C(C)=O + [H][H] | reverse of the hydrogenation of the C=O bond | 18.2 | 8.4 |
| CC(=O)C(=O)CC(=O)O + CO → COC(=O)CC(=O)C(C)=O + O | reverse of the hydrolysis of the C(=O)-O bond | -5.4 | -4.0 |
| COC(=O)CC(=NO)C(C)=O + O → COC(=O)CC(=O)C(C)=O + NO | reverse of the oxime formation | 14.9 | 13.2 |
| CC(=O)C(=O)CC(=O)OCCl + Cl → COC(=O)CC(=O)C(C)=O + ClCl | reverse of the chlorination of a saturated carbon | 27.6 | 26.8 |
| COC(=O)CC(=O)C(C)=NO + O → COC(=O)CC(=O)C(C)=O + NO | reverse of the oxime formation | 14.4 | 12.7 |
| CC(C)=O + COC(=O)CC=O → COC(=O)CC(=O)C(C)=O + C | reverse of the exchange of groups with methane | -5.9 | -2.9 |
| CN=C(C)C(=O)CC(=O)OC + O → COC(=O)CC(=O)C(C)=O + CN | reverse of the imine formation with methylamine | 4.6 | 3.6 |